## Bond lengths and angles of Cc1cnc(Oc2ccc(Br)cc2C=O)c(C(=O)O)n1 (calculated, gas phase, atoms numbered as in the SMILES, hydrogens last)

bond	length (Å)
C1-C2	1.495
C2:C3	1.390
C3:N4	1.334
N4:C5	1.318
C5-O6	1.345
O6-C7	1.391
C7:C8	1.385
C8:C9	1.388
C9:C10	1.392
C10-Br11	1.886
C10:C12	1.383
C12:C13	1.396
C13-C14	1.483
C14=O15	1.210
C5:C16	1.408
C16-C17	1.506
C17=O18	1.198
C17-O19	1.338
C16:N20	1.328
N20:C2	1.337
C13:C7	1.391
C1-H21	1.088
C1-H22	1.087
C1-H23	1.089
C3-H24	1.082
C8-H25	1.080
C9-H26	1.080
C12-H27	1.080
C14-H28	1.100
O19-H29	0.972

angle	value (degrees)
C1-C2-C3	122.9
C1-C2-N20	118.2
C3-C2-N20	118.9
C2-C3-N4	122.7
C3-N4-C5	117.4
N4-C5-O6	119.5
N4-C5-C16	121.4
O6-C5-C16	119.1
C5-O6-C7	117.5
O6-C7-C8	118.1
O6-C7-C13	120.3
C8-C7-C13	121.5
C7-C8-C9	119.4
C8-C9-C10	119.4